## Computed electron affinities of radicals (isolated molecules, 298.15 K, ±0.5 kcal/mol)

radical: anion | electron affinity (kcal/mol)
[NH]C1COC(C=O)C1: [NH-]C1COC(C=O)C1 | 32.0
NC1CO[C](C=O)C1: NC1CO[C-](C=O)C1 | 28.4
[CH2]C(=O)Nc1cnccc1N: [CH2-]C(=O)Nc1cnccc1N | 51.1
CC(=O)[N]c1cnccc1N: CC(=O)[N-]c1cnccc1N | 65.8
CC(=O)Nc1cnccc1[NH]: CC(=O)Nc1cnccc1[NH-] | 58.0
[CH2]C(=O)c1cccc2cc(C#N)[nH]c12: [CH2-]C(=O)c1cccc2cc(C#N)[nH]c12 | 62.2
CC(=O)c1cccc2c1[N]C(C#N)=C2: CC(=O)c1cccc2cc(C#N)[n-]c12 | 82.3
FC1CC[N]CC1: FC1CC[N-]CC1 | 24.6